# Computed conformers of CC(C)(C)[C@H](NC(=O)c1ccccc1)C(N)=O (gas phase, atoms numbered as in the SMILES, hydrogens last, from a machine-learned potential, ±0.004 eV)

| conformer | shape | relative energy (eV) |
| --- | --- | --- |
| 1 | C1-C2-C5-N6 -64°; C2-C5-N6-C7 146°; C5-N6-C7-O8 2°; N6-C7-C9-C10 -158°; C2-C5-C15-N16 -155°; hydrogen bond N16-H···O8 2.06 Å | 0.000 |
| 2 | C1-C2-C5-N6 -65°; C2-C5-N6-C7 147°; C5-N6-C7-O8 0°; N6-C7-C9-C10 -7°; C2-C5-C15-N16 -155°; hydrogen bond N16-H···O8 2.08 Å | 0.019 |
| 3 | C1-C2-C5-N6 62°; C2-C5-N6-C7 105°; C5-N6-C7-O8 -11°; N6-C7-C9-C10 -24°; C2-C5-C15-N16 -90° | 0.022 |
| 4 | C1-C2-C5-N6 -52°; C2-C5-N6-C7 128°; C5-N6-C7-O8 9°; N6-C7-C9-C10 163°; C2-C5-C15-N16 116° | 0.151 |